Calculated bond lengths and angles (isolated molecules, atoms numbered as in the SMILES, hydrogens last)

CC(C)/C=C\C=C\c1ccc(Cl)cc1

bond: length (Å)
- C1-C2: 1.528
- C2-C3: 1.528
- C2-C4: 1.498
- C4=C5: 1.344
- C5-C6: 1.449
- C6=C7: 1.346
- C7-C8: 1.462
- C8:C9: 1.398
- C9:C10: 1.389
- C10:C11: 1.386
- C11-Cl12: 1.731
- C11:C13: 1.391
- C13:C14: 1.386
- C14:C8: 1.401
- C1-H15: 1.091
- C1-H16: 1.090
- C1-H17: 1.089
- C2-H18: 1.091
- C3-H19: 1.090
- C3-H20: 1.089
- C3-H21: 1.091
- C4-H22: 1.086
- C5-H23: 1.085
- C6-H24: 1.083
- C7-H25: 1.086
- C9-H26: 1.082
- C10-H27: 1.080
- C13-H28: 1.080
- C14-H29: 1.081

angle: value (degrees)
- C1-C2-C3: 110.4
- C1-C2-C4: 110.0
- C3-C2-C4: 110.0
- C2-C4-C5: 127.7
- C4-C5-C6: 126.4
- C5-C6-C7: 122.3
- C6-C7-C8: 126.8
- C7-C8-C9: 118.9
- C7-C8-C14: 123.2
- C9-C8-C14: 117.9
- C8-C9-C10: 121.6
- C9-C10-C11: 119.0
- C10-C11-Cl12: 119.7
- C10-C11-C13: 120.8

CC(C)/C=C/C=C\c1ccc(N)cc1

bond: length (Å)
- C1-C2: 1.528
- C2-C3: 1.528
- C2-C4: 1.497
- C4=C5: 1.341
- C5-C6: 1.452
- C6=C7: 1.347
- C7-C8: 1.468
- C8:C9: 1.399
- C9:C10: 1.387
- C10:C11: 1.396
- C11-N12: 1.397
- C11:C13: 1.396
- C13:C14: 1.386
- C14:C8: 1.399
- C1-H15: 1.091
- C1-H16: 1.090
- C1-H17: 1.089
- C2-H18: 1.093
- C3-H19: 1.089
- C3-H20: 1.091
- C3-H21: 1.090
- C4-H22: 1.089
- C5-H23: 1.084
- C6-H24: 1.085
- C7-H25: 1.084
- C9-H26: 1.081
- C10-H27: 1.083
- N12-H28: 1.006
- N12-H29: 1.006
- C13-H30: 1.082
- C14-H31: 1.082

angle: value (degrees)
- C1-C2-C3: 110.3
- C1-C2-C4: 110.5
- C3-C2-C4: 110.6
- C2-C4-C5: 124.9
- C4-C5-C6: 123.0
- C5-C6-C7: 127.0
- C6-C7-C8: 127.6
- C7-C8-C9: 123.1
- C7-C8-C14: 119.5
- C9-C8-C14: 117.4
- C8-C9-C10: 121.3
- C9-C10-C11: 120.7
- C10-C11-N12: 120.7
- C10-C11-C13: 118.5